Electron affinities of radicals, computed (isolated molecules, 298.15 K, ±0.5 kcal/mol):

{"radical": "CCN1CCC(C[NH])C1", "anion": "CCN1CCC(C[NH-])C1", "electron_affinity_kcal_per_mol": 20.0}
{"radical": "CCN1CCC([NH])C1", "anion": "CCN1CCC([NH-])C1", "electron_affinity_kcal_per_mol": 20.9}
{"radical": "CN(C)C1CCN(C[NH])C1", "anion": "CN(C)C1CCN(C[NH-])C1", "electron_affinity_kcal_per_mol": 24.7}
{"radical": "CCN1CC[C](C=O)C1", "anion": "CCN1CC[C-](C=O)C1", "electron_affinity_kcal_per_mol": 37.5}
{"radical": "CCN1CCC(C[O])C1", "anion": "CCN1CCC(C[O-])C1", "electron_affinity_kcal_per_mol": 45.7}
{"radical": "CCN1CCC([S])C1", "anion": "CCN1CCC([S-])C1", "electron_affinity_kcal_per_mol": 50.1}